Calculated reaction energies (gas phase, 298.15 K, ±3 kJ/mol):

reaction: type; ΔH (kJ/mol); ΔG (kJ/mol)
O=CCCC[N+](=O)[O-] + 3 hydrogen, [H][H] -> NCCCC=O + 2 water, O: reduction of the nitro group with hydrogen; -428.3; -415.0
O=CCCC[N+](=O)[O-] + chlorine, ClCl -> O=CCCC(Cl)[N+](=O)[O-] + hydrogen chloride, Cl: chlorination of a saturated carbon; -105.3; -102.5
NCC1COC([N+](=O)[O-])C1 + methane, C -> CC1COC([N+](=O)[O-])C1 + methylamine, CN: exchange of groups with methane; 19.9; 11.6
NCC1COC([N+](=O)[O-])C1 + chlorine, ClCl -> NCC1(Cl)COC([N+](=O)[O-])C1 + hydrogen chloride, Cl: chlorination of a saturated carbon; -128.6; -123.8